# Reaction enthalpies from bond strengths (computed, isolated molecules, 298.15 K, bond dissociation enthalpies in kJ/mol, from a machine-learned potential, ±2 kJ/mol)

O=CC(C(=O)O)C(=O)O + CCl → CC(C=O)C(=O)O + O=C(O)Cl: ΔH -6 kJ/mol
  broken: C-C in O=CC(C(=O)O)C(=O)O 334, C-Cl in CCl 350
  formed: C-C in CC(C=O)C(=O)O 338, C-Cl in O=C(O)Cl 352

OCCC(Cl)CCCc1ccccc1 + F → FCCc1ccccc1 + CC(Cl)CCO: ΔH 46 kJ/mol
  broken: C-C in OCCC(Cl)CCCc1ccccc1 376, F-H in F 570
  formed: C-F in FCCc1ccccc1 475, C-H in CC(Cl)CCO 425